Calculated conformers (isolated molecules, atoms numbered as in the SMILES, hydrogens last, from a machine-learned potential, ±0.1 kcal/mol)

C[C@H]1C[C@H]2CSCC[C@H]2CS1:

conformer	shape	energy above the lowest (kcal/mol)
1	differs in other angles	0.00
2	differs in other angles	0.33
3	differs in other angles	1.29
4	differs in other angles	2.11
5	differs in other angles	2.22

C[C@H]1C[C@H]2CSCC[C@@H]2CS1:

conformer	shape	energy above the lowest (kcal/mol)
1	C1 on C2 equatorial; C5 on C4 equatorial; C8 on C9 equatorial; C3 on C4 equatorial; C10 on C9 equatorial	0.00
2	differs in other angles	5.53
3	differs in other angles	6.47

C[C@H]1C[C@@H]2CSCC[C@H]2CS1:

conformer	shape	energy above the lowest (kcal/mol)
1	C1 on C2 axial; C5 on C4 equatorial; C8 on C9 equatorial; C3 on C4 equatorial; C10 on C9 equatorial	0.00
2	differs in other angles	4.12
3	differs in other angles	5.07
4	differs in other angles	5.58
5	differs in other angles	7.86